Distorted molecules, calculated positions (Å) and forces (kcal/mol/Å, ±0.2). Atoms in the order of the SMILES, hydrogens last

CC(=O)C[C@@H](Br)CCCO

Energy above the relaxed shape: 7.9 kcal/mol

23
positions, forces
C -1.834 2.039 2.514 21.8 35.7 0.8
C -1.415 1.589 1.174 8.7 -23.2 -43.7
O -2.187 1.167 0.315 9.6 13.0 25.0
C 0.081 1.649 0.860 -5.9 -32.5 4.4
C 0.446 0.980 -0.467 26.7 -19.7 46.4
Br 2.292 1.517 -0.904 -1.7 1.0 -0.3
C 0.381 -0.533 -0.378 30.1 -14.8 15.8
C 0.615 -1.256 -1.715 -51.2 8.4 24.6
C 0.516 -2.758 -1.557 30.4 14.8 -4.7
O 1.574 -3.280 -0.776 -4.3 -10.6 20.6
H -1.346 1.454 3.269 0.0 -12.8 9.2
H -2.893 2.014 2.560 -19.7 0.9 8.9
H -1.424 3.071 2.691 -13.7 -17.4 -5.5
H 0.669 1.220 1.694 -6.7 0.0 -8.3
H 0.362 2.658 0.833 8.0 37.9 -1.2
H -0.122 1.351 -1.249 -25.7 16.5 -33.2
H -0.598 -0.792 0.037 0.5 -0.9 -3.9
H 1.164 -0.899 0.371 -23.3 12.5 -20.0
H -0.193 -0.923 -2.388 7.0 -3.5 -0.7
H 1.535 -0.944 -2.130 25.5 2.9 -12.2
H 0.554 -3.196 -2.526 -3.4 -11.9 -21.6
H -0.397 -3.059 -1.084 -10.0 -1.7 8.6
H 2.441 -3.072 -1.120 -2.9 5.4 -9.1

C=CC/C=C/[N+](=O)[O-]

Energy above the relaxed shape: 4.4 kcal/mol

15
positions, forces
C 0.321 -2.387 0.744 11.0 -15.3 -4.4
C -0.200 -1.576 -0.150 -18.5 16.9 11.2
C -1.184 -0.484 0.175 9.9 -15.3 -1.4
C -0.647 0.883 -0.063 -33.2 3.9 7.1
C 0.600 1.145 -0.379 28.0 8.8 3.7
N 1.036 2.532 -0.546 -70.1 38.3 4.0
O 2.181 2.708 -0.819 48.2 -0.1 -8.2
O 0.201 3.483 -0.441 24.0 -44.7 0.4
H 0.995 -3.167 0.447 5.7 -3.8 -1.7
H 0.088 -2.332 1.771 -6.8 2.9 22.1
H 0.087 -1.677 -1.159 5.1 -1.5 -25.7
H -1.508 -0.590 1.210 1.0 3.4 2.6
H -2.083 -0.625 -0.420 -3.3 2.3 -3.9
H -1.379 1.694 0.049 14.0 -3.3 -3.9
H 1.453 0.458 -0.443 -14.9 7.6 -1.9

O=C[C@@H](/C=C/CCl)C(=O)O

Energy above the relaxed shape: 35.3 kcal/mol

17
positions, forces
O 0.720 3.006 0.314 -20.0 -37.1 51.4
C 0.045 2.083 0.809 42.6 46.7 -174.3
C -0.437 1.033 -0.269 50.4 -60.9 103.2
C 0.240 -0.348 0.268 -127.8 115.0 55.5
C 1.083 -0.978 -0.396 115.1 -78.0 -36.3
C 1.770 -2.183 0.234 -40.7 -4.6 -50.7
Cl 1.411 -3.574 -0.924 1.6 2.9 12.8
C -1.873 0.866 -0.100 11.7 40.0 -131.0
O -2.523 0.704 0.839 -45.9 -22.2 84.1
O -2.422 1.113 -1.379 -68.1 -30.9 42.1
H -0.399 2.095 1.718 -23.6 -4.0 76.7
H -0.131 1.196 -1.263 8.4 16.7 -19.0
H -0.156 -0.630 1.248 6.7 -2.9 -6.6
H 1.467 -0.618 -1.338 -0.9 -4.7 -4.3
H 2.814 -2.150 0.202 33.2 8.0 4.5
H 1.386 -2.444 1.199 -4.4 -1.7 7.9
H -3.431 0.902 -1.219 61.7 17.6 -16.1